Computed heats of reaction (isolated molecules, 298.15 K, ±1.8 to 4 kJ/mol):

reaction	type	ΔH (kJ/mol)	ΔG (kJ/mol)
CCC(N)CS(C)(=O)=O + chlorine, ClCl = CS(=O)(=O)CC(N)CCCl + hydrogen chloride, Cl	chlorination of a saturated carbon	-117	-112
CCC(N)CS(C)(=O)=O + methane, C = propane, CCC + CS(=O)(=O)CCN	exchange of groups with methane	25	17
CCC(N)CS(C)(=O)=O + chlorine, ClCl = CCC(N)CS(=O)(=O)CCl + hydrogen chloride, Cl	chlorination of a saturated carbon	-95	-93
CCC(N)CS(C)(=O)=O + methane, C = CCC(C)N + dimethyl sulfone, CS(C)(=O)=O	exchange of groups with methane	16	8
CCC(N)Cc1ccc(C(F)(F)F)cc1 + methane, C = CCCN + CCc1ccc(C(F)(F)F)cc1	exchange of groups with methane	29	17
CCC(N)Cc1ccc(C(F)(F)F)cc1 + chlorine, ClCl = CCC(N)(Cl)Cc1ccc(C(F)(F)F)cc1 + hydrogen chloride, Cl	chlorination of a saturated carbon	-154	-148
CCC(N)Cc1ccc(C(F)(F)F)cc1 + methane, C = CCC(N)Cc1ccc(C)cc1 + fluoroform, FC(F)F	exchange of groups with methane	24	13
CCC(N)Cc1ccc(C(F)(F)F)cc1 + chlorine, ClCl = NC(CCCl)Cc1ccc(C(F)(F)F)cc1 + hydrogen chloride, Cl	chlorination of a saturated carbon	-118	-114
CCC(N)O + chlorine, ClCl = CC(Cl)C(N)O + hydrogen chloride, Cl	chlorination of a saturated carbon	-138	-133
CCC(N)O + methane, C = propane, CCC + NCO	exchange of groups with methane	30	23
CCC(N)O + chlorine, ClCl = NC(O)CCCl + hydrogen chloride, Cl	chlorination of a saturated carbon	-123	-121